Bond strengths, computed (gas phase, 298.15 K, some bonds left out, from a machine-learned potential, ±0.5 kcal/mol)

NCc1ccc(F)[nH]1

bond	radicals formed	bond dissociation enthalpy (kcal/mol)
C-N	[NH2] (amino radical) + [CH2]c1ccc(F)[nH]1	72.0
C-C	[CH2]N + Fc1cc[c][nH]1	105.4
C-F	NCc1cc[c][nH]1 + [F] (fluorine atom)	129.0
N-H	[NH]Cc1ccc(F)[nH]1 + [H] (hydrogen atom)	100.6
C-H	N[CH]c1ccc(F)[nH]1 + [H] (hydrogen atom)	83.0
C-H	NCc1[c]cc(F)[nH]1 + [H] (hydrogen atom)	119.3
C-H	NCc1c[c]c(F)[nH]1 + [H] (hydrogen atom)	121.0
N-H	NCC1=CC=C(F)[N]1 + [H] (hydrogen atom)	84.6

C1CC2SC2CN1

bond	radicals formed	bond dissociation enthalpy (kcal/mol)
C-H	[CH]1CC2SC2CN1 + [H] (hydrogen atom)	92.1
C-H	C1C[C]2SC2CN1 + [H] (hydrogen atom)	98.8
C-H	C1CC2S[C]2CN1 + [H] (hydrogen atom)	100.0
N-H	C1CC2SC2C[N]1 + [H] (hydrogen atom)	95.4

O=C(Cc1ccccc1)C1CCCNCC1

bond	radicals formed	bond dissociation enthalpy (kcal/mol)
C-C	O=[C]C1CCCNCC1 + [CH2]c1ccccc1 (benzyl radical)	71.1
C-C	[CH2]C(=O)C1CCCNCC1 + [c]1ccccc1 (phenyl radical)	97.5
C-C	O=[C]Cc1ccccc1 + [CH]1CCCNCC1	80.8
C-H	O=C([CH]c1ccccc1)C1CCCNCC1 + [H] (hydrogen atom)	84.5
C-H	O=C(Cc1[c]cccc1)C1CCCNCC1 + [H] (hydrogen atom)	112.6
C-H	O=C(Cc1c[c]ccc1)C1CCCNCC1 + [H] (hydrogen atom)	112.5
C-H	O=C(Cc1cc[c]cc1)C1CCCNCC1 + [H] (hydrogen atom)	112.9
C-H	O=C(Cc1ccccc1)[C]1CCCNCC1 + [H] (hydrogen atom)	85.5
C-H	O=C(Cc1ccccc1)C1[CH]CCNCC1 + [H] (hydrogen atom)	97.0
C-H	O=C(Cc1ccccc1)C1C[CH]CNCC1 + [H] (hydrogen atom)	96.1
C-H	O=C(Cc1ccccc1)C1CC[CH]NCC1 + [H] (hydrogen atom)	89.6
N-H	O=C(Cc1ccccc1)C1CCC[N]CC1 + [H] (hydrogen atom)	93.8
C-H	O=C(Cc1ccccc1)C1C[CH]NCCC1 + [H] (hydrogen atom)	89.1
C-H	O=C(Cc1ccccc1)C1[CH]CNCCC1 + [H] (hydrogen atom)	95.5

Cc1cc(N(P(C)C)S(=O)(=O)c2snnc2S(N)(=O)=O)sc1Br

bond	radicals formed	bond dissociation enthalpy (kcal/mol)
C-C	[CH3] (methyl radical) + CP(C)N(c1c[c]c(Br)s1)S(=O)(=O)c1snnc1S(N)(=O)=O	109.1
C-N	Cc1c[c]sc1Br + CP(C)[N]S(=O)(=O)c1snnc1S(N)(=O)=O	86.7
N-P	Cc1cc([N]S(=O)(=O)c2snnc2S(N)(=O)=O)sc1Br + C[P]C	63.0
C-P	C[P]N(c1cc(C)c(Br)s1)S(=O)(=O)c1snnc1S(N)(=O)=O + [CH3] (methyl radical)	74.9
N-S	Cc1cc([N]P(C)C)sc1Br + NS(=O)(=O)c1nnsc1[S](=O)=O	56.7
C-S	Cc1cc(N(P(C)C)[S](=O)=O)sc1Br + NS(=O)(=O)c1[c]snn1	90.9
C-S	Cc1cc(N(P(C)C)S(=O)(=O)c2[c]nns2)sc1Br + N[S](=O)=O	87.7
N-S	Cc1cc(N(P(C)C)S(=O)(=O)c2snnc2[S](=O)=O)sc1Br + [NH2] (amino radical)	83.6
C-Br	Cc1[c]sc(N(P(C)C)S(=O)(=O)c2snnc2S(N)(=O)=O)c1 + [Br] (bromine atom)	83.8
C-H	[CH2]c1cc(N(P(C)C)S(=O)(=O)c2snnc2S(N)(=O)=O)sc1Br + [H] (hydrogen atom)	90.1
C-H	Cc1[c]c(N(P(C)C)S(=O)(=O)c2snnc2S(N)(=O)=O)sc1Br + [H] (hydrogen atom)	116.6
C-H	[CH2]P(C)N(c1cc(C)c(Br)s1)S(=O)(=O)c1snnc1S(N)(=O)=O + [H] (hydrogen atom)	98.7

COC(=O)C(COC(F)(F)F)OC(C)=O

bond	radicals formed	bond dissociation enthalpy (kcal/mol)
C-O	[CH3] (methyl radical) + CC(=O)OC(COC(F)(F)F)C([O])=O	90.6
C-O	C[O] (methoxy radical) + CC(=O)OC([C]=O)COC(F)(F)F	101.5
C-C	CO[C]=O + CC(=O)O[CH]COC(F)(F)F	89.6
C-C	COC(=O)[CH]OC(C)=O + [CH2]OC(F)(F)F	83.0
C-O	[CH2]C(OC(C)=O)C(=O)OC + [O]C(F)(F)F	97.8
C-O	COC(=O)C(C[O])OC(C)=O + F[C](F)F	104.4
C-F	COC(=O)C(CO[C](F)F)OC(C)=O + [F] (fluorine atom)	128.3
C-O	COC(=O)[CH]COC(F)(F)F + CC([O])=O	82.0
C-O	COC(=O)C([O])COC(F)(F)F + C[C]=O (acetyl radical)	102.5
C-C	COC(=O)C(COC(F)(F)F)O[C]=O + [CH3] (methyl radical)	97.0
C-H	[CH2]OC(=O)C(COC(F)(F)F)OC(C)=O + [H] (hydrogen atom)	100.3
C-H	COC(=O)[C](COC(F)(F)F)OC(C)=O + [H] (hydrogen atom)	95.3
C-H	COC(=O)C([CH]OC(F)(F)F)OC(C)=O + [H] (hydrogen atom)	100.4
C-H	[CH2]C(=O)OC(COC(F)(F)F)C(=O)OC + [H] (hydrogen atom)	99.1

SCCCCCl

bond	radicals formed	bond dissociation enthalpy (kcal/mol)
C-S	[SH] (sulfanyl radical) + [CH2]CCCCl	74.7
C-C	[CH2]S + [CH2]CCCl	83.7
C-C	[CH2]CS + [CH2]CCl	88.4
C-C	[CH2]CCS + [CH2]Cl	88.7
C-Cl	[CH2]CCCS + [Cl] (chlorine atom)	85.2
S-H	[S]CCCCCl + [H] (hydrogen atom)	86.9
C-H	S[CH]CCCCl + [H] (hydrogen atom)	93.9
C-H	SC[CH]CCCl + [H] (hydrogen atom)	98.1
C-H	SCC[CH]CCl + [H] (hydrogen atom)	98.4
C-H	SCCC[CH]Cl + [H] (hydrogen atom)	97.3

C=CC(C#CC)OCC=COC

bond	radicals formed	bond dissociation enthalpy (kcal/mol)
C-C	[CH]=C (vinyl radical) + CC#C[CH]OCC=COC	85.8
C-C	C=C[CH]OCC=COC + [C]#CC	103.1
C-C	[C]#CC(C=C)OCC=COC + [CH3] (methyl radical)	125.6
C-O	C=C[CH]C#CC + COC=CC[O]	62.8
C-O	C=CC([O])C#CC + [CH2]C=COC	72.1
C-C	[CH2]OC(C#CC)C=C + [CH]=COC	99.0
C-O	[CH]=CCOC(C#CC)C=C + C[O] (methoxy radical)	100.9
C-O	C=CC(C#CC)OCC=C[O] + [CH3] (methyl radical)	61.3
C-H	[CH]=CC(C#CC)OCC=COC + [H] (hydrogen atom)	111.2
C-H	C=[C]C(C#CC)OCC=COC + [H] (hydrogen atom)	110.4
C-H	C=C[C](C#CC)OCC=COC + [H] (hydrogen atom)	73.3
C-H	[CH2]C#CC(C=C)OCC=COC + [H] (hydrogen atom)	90.9
C-H	C=CC(C#CC)O[CH]C=COC + [H] (hydrogen atom)	83.4
C-H	C=CC(C#CC)OC[C]=COC + [H] (hydrogen atom)	111.0
C-H	C=CC(C#CC)OCC=[C]OC + [H] (hydrogen atom)	110.3
C-H	[CH2]OC=CCOC(C#CC)C=C + [H] (hydrogen atom)	98.0

C=COS(=O)(=O)O

bond	radicals formed	bond dissociation enthalpy (kcal/mol)
C-O	[CH]=C (vinyl radical) + [O]S(=O)(=O)O	100.2
O-S	C=C[O] + O=[S](=O)O	59.4
O-S	C=CO[S](=O)=O + [OH] (hydroxyl radical)	92.5
C-H	[CH]=COS(=O)(=O)O + [H] (hydrogen atom)	114.7
C-H	C=[C]OS(=O)(=O)O + [H] (hydrogen atom)	113.4
O-H	C=COS([O])(=O)=O + [H] (hydrogen atom)	109.7